Bond dissociation enthalpies (computed, gas phase, 298.15 K, from a machine-learned potential, ±2 kJ/mol)

**CC(=O)CCSCCN**

bond,radicals formed,bond dissociation enthalpy (kJ/mol)
C-C,[CH3] (methyl radical) + NCCSCC[C]=O,357
C-C,C[C]=O (acetyl radical) + [CH2]CSCCN,352
C-C,[CH2]C(C)=O + [CH2]SCCN,323
C-S,[CH2]CC(C)=O + NCC[S],309
C-S,CC(=O)CC[S] + [CH2]CN,314
C-C,[CH2]SCCC(C)=O + [CH2]N,318
C-N,[CH2]CSCCC(C)=O + [NH2] (amino radical),359
C-H,[CH2]C(=O)CCSCCN + [H] (hydrogen atom),403
C-H,CC(=O)[CH]CSCCN + [H] (hydrogen atom),376
C-H,CC(=O)C[CH]SCCN + [H] (hydrogen atom),389
C-H,CC(=O)CCS[CH]CN + [H] (hydrogen atom),395
C-H,CC(=O)CCSC[CH]N + [H] (hydrogen atom),382
N-H,CC(=O)CCSCC[NH] + [H] (hydrogen atom),424

**CC(=O)CCSCS**

bond,radicals formed,bond dissociation enthalpy (kJ/mol)
C-C,[CH3] (methyl radical) + O=[C]CCSCS,359
C-C,C[C]=O (acetyl radical) + [CH2]CSCS,351
C-C,[CH2]C(C)=O + [CH2]SCS,326
C-S,[CH2]CC(C)=O + [S]CS,312
C-S,CC(=O)CC[S] + [CH2]S,283
C-S,[CH2]SCCC(C)=O + [SH] (sulfanyl radical),282
C-H,[CH2]C(=O)CCSCS + [H] (hydrogen atom),406
C-H,CC(=O)[CH]CSCS + [H] (hydrogen atom),378
C-H,CC(=O)C[CH]SCS + [H] (hydrogen atom),395
C-H,CC(=O)CCS[CH]S + [H] (hydrogen atom),378
S-H,CC(=O)CCSC[S] + [H] (hydrogen atom),357